**Calculated effects of one substituent (isolated molecules, 298.15 K, ±0.6 kcal/mol)**

Bond dissociation enthalpy

substituent      molecule                          product                               bond dissociation enthalpy (kcal/mol)
cyanomethyl      N#CCC(Cc1ccc(N)cc1)C(=O)O         N#CC[CH]Cc1ccc(N)cc1 + O=[C]O         91.4
H                Nc1ccc(CCC(=O)O)cc1               [CH2]Cc1ccc(N)cc1 + O=[C]O            93.7
trimethylsilyl   C[Si](C)(C)C(Cc1ccc(N)cc1)C(=O)O  C[Si](C)(C)[CH]Cc1ccc(N)cc1 + O=[C]O  92.1
trifluoromethyl  Nc1ccc(CC(C(=O)O)C(F)(F)F)cc1     Nc1ccc(C[CH]C(F)(F)F)cc1 + O=[C]O     90.1
mercapto         Nc1ccc(CC(S)C(=O)O)cc1            Nc1ccc(C[CH]S)cc1 + O=[C]O            85.3
carboxymethyl    Nc1ccc(CC(CC(=O)O)C(=O)O)cc1      Nc1ccc(C[CH]CC(=O)O)cc1 + O=[C]O      92.9

substituent      molecule                   product                             bond dissociation enthalpy (kcal/mol)
cyano            CC(C)(CC#N)c1ccccc1        CC(C)([CH]C#N)c1ccccc1 + [H]        93.3
hydroxy          CC(C)(CO)c1ccccc1          CC(C)([CH]O)c1ccccc1 + [H]          95.3
formyl           CC(C)(CC=O)c1ccccc1        CC(C)([CH]C=O)c1ccccc1 + [H]        91.7
benzyl           CC(C)(CCc1ccccc1)c1ccccc1  CC(C)([CH]Cc1ccccc1)c1ccccc1 + [H]  99.3
phenyl           CC(C)(Cc1ccccc1)c1ccccc1   CC(C)([CH]c1ccccc1)c1ccccc1 + [H]   89.6
ethyl            CCCC(C)(C)c1ccccc1         CC[CH]C(C)(C)c1ccccc1 + [H]         98.8
cyclopropyl      CC(C)(CC1CC1)c1ccccc1      CC(C)([CH]C1CC1)c1ccccc1 + [H]      96.8
carbamoyl        CC(C)(CC(N)=O)c1ccccc1     CC(C)([CH]C(N)=O)c1ccccc1 + [H]     96.5
fluoro           CC(C)(CF)c1ccccc1          CC(C)([CH]F)c1ccccc1 + [H]          100.5
ethynyl          C#CCC(C)(C)c1ccccc1        C#C[CH]C(C)(C)c1ccccc1 + [H]        89.2
aminomethyl      CC(C)(CCN)c1ccccc1         CC(C)([CH]CN)c1ccccc1 + [H]         98.9
methoxycarbonyl  COC(=O)CC(C)(C)c1ccccc1    COC(=O)[CH]C(C)(C)c1ccccc1 + [H]    95.0

Hydrolysis of the C(=O)-N bond with O

substituent      molecule                      product                           reaction enthalpy (kcal/mol)
cyano            N#CC(N)NC(=O)c1ccccc1         N#CC(N)N + O=C(O)c1ccccc1         3.7
benzyl           NC(Cc1ccccc1)NC(=O)c1ccccc1   NC(N)Cc1ccccc1 + O=C(O)c1ccccc1   6.1
phenyl           NC(NC(=O)c1ccccc1)c1ccccc1    NC(N)c1ccccc1 + O=C(O)c1ccccc1    5.7
methylsulfonyl   CS(=O)(=O)C(N)NC(=O)c1ccccc1  CS(=O)(=O)C(N)N + O=C(O)c1ccccc1  2.5
methyl           CC(N)NC(=O)c1ccccc1           CC(N)N + O=C(O)c1ccccc1           6.1
H                NCNC(=O)c1ccccc1              NCN + O=C(O)c1ccccc1              5.7
amino            NC(N)NC(=O)c1ccccc1           NC(N)N + O=C(O)c1ccccc1           5.1
trifluoromethyl  NC(NC(=O)c1ccccc1)C(F)(F)F    NC(N)C(F)(F)F + O=C(O)c1ccccc1    2.7
acetoxy          CC(=O)OC(N)NC(=O)c1ccccc1     CC(=O)OC(N)N + O=C(O)c1ccccc1     1.2
methoxycarbonyl  COC(=O)C(N)NC(=O)c1ccccc1     COC(=O)C(N)N + O=C(O)c1ccccc1     5.1
methylthio       CSC(N)NC(=O)c1ccccc1          CSC(N)N + O=C(O)c1ccccc1          3.3
carboxy          NC(NC(=O)c1ccccc1)C(=O)O      NC(N)C(=O)O + O=C(O)c1ccccc1      6.2